Calculated electron affinities of radicals (gas phase, 298.15 K, machine-learned potential, ±2 kJ/mol)

{"radical": "O=C[CH]C(F)CO", "anion": "O=C[CH-]C(F)CO", "electron_affinity_kj_per_mol": 261}
{"radical": "O=C[CH]C(O)CCc1ccccc1", "anion": "O=C[CH-]C(O)CCc1ccccc1", "electron_affinity_kj_per_mol": 226}
{"radical": "[O]C(CC=O)CCc1ccccc1", "anion": "O=CCC([O-])CCc1ccccc1", "electron_affinity_kj_per_mol": 254}